# Bonds broken and formed (calculated, isolated molecules, 298.15 K, bond dissociation enthalpies in kJ/mol, from a machine-learned potential, ±2 kJ/mol)

COC(=O)CF + hydrogen peroxide (OO) -> COC(=O)C(O)F + water (O); broken C-H in COC(=O)CF 391, O-O in hydrogen peroxide (OO) 210; formed C-O in COC(=O)C(O)F 409, H-O in water (O) 496; ΔH 601 - 905 = -304 kJ/mol

COC(=O)Cc1ccc(C#N)cc1 + methane (C) -> Cc1ccc(C#N)cc1 + methyl acetate (COC(C)=O); broken C-C in COC(=O)Cc1ccc(C#N)cc1 413, C-H in methane (C) 438; formed C-C in Cc1ccc(C#N)cc1 436, C-H in methyl acetate (COC(C)=O) 412; ΔH 851 - 848 = 3 kJ/mol

COCC(=O)C(=O)O + hydrogen peroxide (OO) -> O=C(O)O + COCC(=O)O; broken C-C in COCC(=O)C(=O)O 332, O-O in hydrogen peroxide (OO) 210; formed C-O in O=C(O)O 465, C-O in COCC(=O)O 453; ΔH 542 - 918 = -376 kJ/mol